## Calculated electron affinities of radicals (gas phase, 298.15 K, ±0.02 eV)

radical	anion	electron affinity (eV)
C#Cn1nnc([O])c1N	C#Cn1nnc([O-])c1N	2.057
C#Cn1nnc(O)c1[NH]	C#Cn1nnc(O)c1[NH-]	2.186
C#Cn1ncc([O])n1	C#Cn1ncc([O-])n1	2.858
[C]#Cn1ncc(O)n1	[C-]#Cn1ncc(O)n1	3.331
[C]#Cn1nccn1	[C-]#Cn1nccn1	3.455
[C]#Cn1nnc2c1SC2	[C-]#Cn1nnc2c1SC2	3.651
[C]#Cn1nnc(O)c1N	[C-]#Cn1nnc(O)c1N	3.658
[C]#Cn1ncnn1	[C-]#Cn1ncnn1	3.944
[C]#Cn1cnnn1	[C-]#Cn1cnnn1	4.051